Electron affinities of radicals, calculated (gas phase, 298.15 K, ±1.9 kJ/mol):

radical: anion | electron affinity (kJ/mol)
- [CH2]S(=O)C=NCC(C)C: [CH2-]S(=O)C=NCC(C)C | 202
- COc1cc([NH])n[nH]1: COc1cc([NH-])n[nH]1 | 123
- COC1=CC(N)=N[N]1: COc1cc(N)n[n-]1 | 203